Electron affinities of radicals, calculated (isolated molecules, 298.15 K, machine-learned potential, ±0.5 kcal/mol):

{"radical": "CP(C)COC[CH]C#N", "anion": "CP(C)COC[CH-]C#N", "electron_affinity_kcal_per_mol": 47.0}